Bond strengths, calculated (isolated molecules, 298.15 K, some bonds left out, ±0.6 kcal/mol):

CC(=O)ON=Cc1ccc(N)cc1

bond  radicals formed                  bond dissociation enthalpy (kcal/mol)
C-C   [CH3] + Nc1ccc(C=NO[C]=O)cc1     92.0
C-O   C[C]=O + Nc1ccc(C=N[O])cc1       72.3
N-O   CC([O])=O + [N]=Cc1ccc(N)cc1     51.7
C-C   [CH]=NOC(C)=O + Nc1cc[c]cc1      114.5
C-N   CC(=O)ON=Cc1cc[c]cc1 + [NH2]     105.5
C-H   [CH2]C(=O)ON=Cc1ccc(N)cc1 + [H]  98.5
C-H   CC(=O)ON=Cc1[c]cc(N)cc1 + [H]    113.1
C-H   CC(=O)ON=Cc1c[c]c(N)cc1 + [H]    113.4
N-H   CC(=O)ON=Cc1ccc([NH])cc1 + [H]   90.8

CC(=O)ON=Cc1ccc([N+](=O)[O-])cc1

bond  radicals formed                             bond dissociation enthalpy (kcal/mol)
C-C   [CH3] + O=[C]ON=Cc1ccc([N+](=O)[O-])cc1     93.1
C-O   C[C]=O + [O]N=Cc1ccc([N+](=O)[O-])cc1       71.8
N-O   CC([O])=O + [N]=Cc1ccc([N+](=O)[O-])cc1     52.0
C-C   [CH]=NOC(C)=O + O=[N+]([O-])c1cc[c]cc1      112.1
C-H   [CH2]C(=O)ON=Cc1ccc([N+](=O)[O-])cc1 + [H]  98.5
C-H   CC(=O)ON=[C]c1ccc([N+](=O)[O-])cc1 + [H]    103.5
C-H   CC(=O)ON=Cc1[c]cc([N+](=O)[O-])cc1 + [H]    113.9
C-H   CC(=O)ON=Cc1c[c]c([N+](=O)[O-])cc1 + [H]    115.7
C-N   CC(=O)ON=Cc1cc[c]cc1 + O=[N+][O-]           72.9